# Proton affinities (calculated, gas phase, 298.15 K, ±0.5 kcal/mol)

## CCCC(=O)C=CCC(=O)O

ion formed,atom,proton affinity (kcal/mol)
CCCC(=[OH+])C=CCC(=O)O,O,213.8

## CCCC(=O)C=CCC(=O)OC

ion formed,atom,proton affinity (kcal/mol)
CCCC(=[OH+])C=CCC(=O)OC,O,218.1
CCCC(=O)C=CCC(=[OH+])OC,O,210.5